Calculated enthalpies of homolysis (isolated molecules, 298.15 K, some bonds left out, machine-learned potential, ±0.6 kcal/mol)

**C=CCC(=O)Nc1cccc(NC(C)=O)c1**

bond: radicals formed; enthalpy of homolysis (kcal/mol)
C-C: [CH2]C=C + CC(=O)Nc1cccc(N[C]=O)c1; 73.5
C-H: C=C[CH]C(=O)Nc1cccc(NC(C)=O)c1 + [H]; 82.3
C-N: C=CCC(=O)Nc1cccc([NH])c1 + C[C]=O; 83.8
C-N: C=CC[C]=O + CC(=O)Nc1cccc([NH])c1; 85.3
C-C: C=CCC(=O)Nc1cccc(N[C]=O)c1 + [CH3]; 87.9
N-H: C=CCC(=O)Nc1cccc([N]C(C)=O)c1 + [H]; 97.0
C-C: [CH]=C + [CH2]C(=O)Nc1cccc(NC(C)=O)c1; 97.2
C-H: [CH2]C(=O)Nc1cccc(NC(=O)CC=C)c1 + [H]; 98.0
N-H: C=CCC(=O)[N]c1cccc(NC(C)=O)c1 + [H]; 98.3
C-H: C=[C]CC(=O)Nc1cccc(NC(C)=O)c1 + [H]; 108.2
C-N: C=CCC(=O)Nc1c[c]ccc1 + CC([NH])=O; 110.6
C-H: [CH]=CCC(=O)Nc1cccc(NC(C)=O)c1 + [H]; 111.4
C-H: C=CCC(=O)Nc1c[c]cc(NC(C)=O)c1 + [H]; 112.8
C-N: C=CCC([NH])=O + CC(=O)Nc1c[c]ccc1; 112.8
C-H: C=CCC(=O)Nc1[c]c(NC(C)=O)ccc1 + [H]; 113.3
C-H: C=CCC(=O)Nc1cc[c]c(NC(C)=O)c1 + [H]; 113.8
C-H: C=CCC(=O)Nc1[c]ccc(NC(C)=O)c1 + [H]; 113.8

**CC(=O)NCC(C)ON=O**

N-O: CC(=O)NCC(C)[O] + [N]=O; 42.1
C-O: C[CH]CNC(C)=O + [O]N=O; 63.0
C-C: [CH3] + CC(CN[C]=O)ON=O; 89.4
C-C: CC(=O)NC[CH]ON=O + [CH3]; 90.4
C-H: CC(=O)N[CH]C(C)ON=O + [H]; 94.6
C-N: CC([NH])=O + [CH2]C(C)ON=O; 98.1
C-N: C[C]=O + CC(C[NH])ON=O; 98.2
C-H: [CH2]C(=O)NCC(C)ON=O + [H]; 98.6
C-H: [CH2]C(CNC(C)=O)ON=O + [H]; 102.9
N-H: CC(=O)[N]CC(C)ON=O + [H]; 109.0